Acidities of CCC(Cl)B(O)O (computed, isolated molecules, 298.15 K, machine-learned potential, ±0.4 kcal/mol)

ion formed,atom,deprotonation enthalpy (kcal/mol)
CCC(Cl)B([O-])O,O,353.0